Calculated conformers (gas phase, atoms numbered as in the SMILES, hydrogens last, from a machine-learned potential, ±0.4 kJ/mol)

CN[C@@H]1NCC[C@@H]2N[C@H](NC(=O)c3ccncn3)N[C@H]12:

| conformer | shape | energy above the lowest (kJ/mol) |
| --- | --- | --- |
| 1 | C1-N2-C3-N4 -64°; N8-C9-N10-C11 84°; C9-N10-C11-O12 3°; N10-C11-C13-C14 -179°; N2 on C3 equatorial; N8 on C7 equatorial; N19 on C20 axial | 0.00 |
| 2 | C1-N2-C3-N4 -65°; N8-C9-N10-C11 117°; C9-N10-C11-O12 5°; N10-C11-C13-C14 -179°; N2 on C3 equatorial; N8 on C7 equatorial; N19 on C20 axial | 2.02 |
| 3 | C1-N2-C3-N4 -177°; N8-C9-N10-C11 82°; C9-N10-C11-O12 4°; N10-C11-C13-C14 -179°; N2 on C3 equatorial; N8 on C7 equatorial; N19 on C20 axial | 8.18 |
| 4 | C1-N2-C3-N4 -58°; N8-C9-N10-C11 56°; C9-N10-C11-O12 -8°; N10-C11-C13-C14 179°; N2 on C3 equatorial; N8 on C7 equatorial; N19 on C20 axial; hydrogen bond N8-H···O12 2.30 Å | 12.51 |
| 5 | C1-N2-C3-N4 34°; N8-C9-N10-C11 84°; C9-N10-C11-O12 5°; N10-C11-C13-C14 -177°; N2 on C3 equatorial; N8 on C7 equatorial; N19 on C20 axial | 17.89 |

CN[C@@H]1NCC[C@H]2N[C@@H](NC(=O)c3ccncn3)N[C@@H]12:

| conformer | shape | energy above the lowest (kJ/mol) |
| --- | --- | --- |
| 1 | C1-N2-C3-N4 -170°; N8-C9-N10-C11 -142°; C9-N10-C11-O12 -3°; N10-C11-C13-C14 179° | 0.00 |
| 2 | C1-N2-C3-N4 -62°; N8-C9-N10-C11 55°; C9-N10-C11-O12 -1°; N10-C11-C13-C14 180°; hydrogen bond N8-H···O12 2.21 Å | 0.45 |
| 3 | C1-N2-C3-N4 -146°; N8-C9-N10-C11 -63°; C9-N10-C11-O12 4°; N10-C11-C13-C14 180°; N2 on C3 axial; N8 on C7 equatorial; N19 on C20 axial | 1.05 |
| 4 | C1-N2-C3-N4 -63°; N8-C9-N10-C11 -105°; C9-N10-C11-O12 4°; N10-C11-C13-C14 -180° | 2.79 |
| 5 | C1-N2-C3-N4 -61°; N8-C9-N10-C11 -110°; C9-N10-C11-O12 0°; N10-C11-C13-C14 -179° | 10.71 |

CN[C@@H]1NCO[C@@](NC)(NN)[C@H]1F:

| conformer | shape | energy above the lowest (kJ/mol) |
| --- | --- | --- |
| 1 | C1-N2-C3-N4 -56°; O6-C7-N8-C9 56°; O6-C7-N10-N11 172°; C7-N10-N11-H27 150°; N2 on C3 axial; N8 on C7 axial; N10 on C7 equatorial; F13 on C12 axial; hydrogen bond N2-H···N8 2.26 Å | 0.00 |
| 2 | C1-N2-C3-N4 -158°; O6-C7-N8-C9 173°; O6-C7-N10-N11 -60°; C7-N10-N11-H27 82°; N2 on C3 axial; N8 on C7 axial; N10 on C7 equatorial; F13 on C12 axial; hydrogen bond N2-H···N8 2.24 Å | 22.50 |
| 3 | C1-N2-C3-N4 -170°; O6-C7-N8-C9 -49°; O6-C7-N10-N11 -67°; C7-N10-N11-H27 87°; N2 on C3 equatorial; N8 on C7 equatorial; N10 on C7 axial; F13 on C12 equatorial; hydrogen bond N11-H···N8 2.25 Å | 22.83 |
| 4 | C1-N2-C3-N4 -70°; O6-C7-N8-C9 -52°; O6-C7-N10-N11 -64°; C7-N10-N11-H27 84°; hydrogen bond N11-H···N8 2.27 Å | 25.36 |
| 5 | C1-N2-C3-N4 -60°; O6-C7-N8-C9 172°; O6-C7-N10-N11 -69°; C7-N10-N11-H27 -176°; N2 on C3 axial; N8 on C7 axial; N10 on C7 equatorial; F13 on C12 axial; hydrogen bond N2-H···N8 2.21 Å | 32.36 |